# Enthalpies of isomers (computed, gas phase, 298.15 K, ±1.3 kJ/mol)

## C7H10SSi

isomer	ΔH relative to the lowest isomer listed (kJ/mol)
[SiH3][C@H]1C[C@H]1c1cccs1	0
[SiH3][C@H]1C[C@@H]1c1cccs1	0

## C5H13BS

isomer	ΔH relative to the lowest isomer listed (kJ/mol)
CC(C)(C)CBS	0
CSBCC(C)C	19
CC(C)(C)BCS	116

## C15H24N4O2

isomer	ΔH relative to the lowest isomer listed (kJ/mol)
C[C@]12CCC[C@H]1[C@H](/C=N\O)N[C@H]2CCc1coc(CN)n1	0
C[C@]12CCC[C@H]1[C@H](/C=N/O)N[C@@H]2CCc1coc(CN)n1	2
C[C@]12CCC[C@H]1[C@@H](/C=N/O)N[C@@H]2CCc1coc(CN)n1	9
C[C@]12CCC[C@@H]1[C@H](/C=N/O)N[C@H]2CCc1coc(CN)n1	55